# Tautomeric equilibria, calculated (isolated molecules, 298.15 K, machine-learned potential, ±0.02 eV)

tautomer A,tautomer B,ΔH (A to B) (eV),ΔG (A to B) (eV),B at equilibrium (%)
CC(=O)ON1CCC(F)C1,C=C(O)ON1CCC(F)C1,0.942,0.977,<1
C#CCNC(=O)c1cccc(S)c1,C#CCN=C(O)C1=CC=CC(=S)C1,1.542,1.569,<1
C#CCNC(=O)c1cccc(S)c1,C#CCNC(=O)C1=CC=CC(=S)C1,1.062,1.054,<1
C#CCNC(=O)c1cccc(S)c1,C#CCN=C(O)c1cccc(S)c1,0.540,0.566,<1
CCNC(=O)OCCN,CCN=C(O)OCCN,0.844,0.850,<1
N#CC(Cc1ccco1)=NO,N#CC(Cc1ccco1)N=O,0.734,0.712,<1
C#CCC(=O)N(C)CC(F)(F)F,C#CC=C(O)N(C)CC(F)(F)F,0.582,0.616,<1